Bonds broken and formed (calculated, isolated molecules, 298.15 K, bond dissociation enthalpies in kcal/mol, machine-learned potential, ±0.6 kcal/mol)

N#Cc1ccc(CC(O)O)cc1 + CCl → C + N#Cc1ccc(C(Cl)C(O)O)cc1: ΔH -3.2 kcal/mol
  broken: H-C in N#Cc1ccc(CC(O)O)cc1 92.4, C-Cl in CCl 83.6
  formed: H-C in C 104.7, C-Cl in N#Cc1ccc(C(Cl)C(O)O)cc1 74.5